Conformers, computed (gas phase, atoms numbered as in the SMILES, hydrogens last, ±0.1 kcal/mol)

C=CCC(=O)/C=C\Cc1ccccc1

| conformer | shape | ΔE (kcal/mol) |
| --- | --- | --- |
| 1 | C1-C2-C3-C4 129°; C2-C3-C4-O5 9°; C3-C4-C6-C7 163°; C6-C7-C8-C9 107°; C7-C8-C9-C10 102° | 0.00 |
| 2 | C1-C2-C3-C4 -129°; C2-C3-C4-O5 -2°; C3-C4-C6-C7 161°; C6-C7-C8-C9 107°; C7-C8-C9-C10 95° | 0.06 |
| 3 | C1-C2-C3-C4 -117°; C2-C3-C4-O5 -112°; C3-C4-C6-C7 -168°; C6-C7-C8-C9 -104°; C7-C8-C9-C10 -90° | 0.13 |
| 4 | C1-C2-C3-C4 -130°; C2-C3-C4-O5 -7°; C3-C4-C6-C7 -168°; C6-C7-C8-C9 133°; C7-C8-C9-C10 -83° | 0.60 |
| 5 | C1-C2-C3-C4 130°; C2-C3-C4-O5 8°; C3-C4-C6-C7 -175°; C6-C7-C8-C9 172°; C7-C8-C9-C10 -82° | 0.85 |

C[S@](=O)C1=C[C@@H]2CC[C@H]1C2

| conformer | shape | ΔE (kcal/mol) |
| --- | --- | --- |
| 1 | C1-S2-C4-C5 -124° | 0.00 |
| 2 | C1-S2-C4-C5 118° | 0.04 |

N[C@H](O)CC(=O)C[N+](=O)[O-]

| conformer | shape | ΔE (kcal/mol) |
| --- | --- | --- |
| 1 | H11-N1-C2-O3 -61°; N1-C2-O3-H14 172°; N1-C2-C4-C5 -178°; C2-C4-C5-O6 -2°; C4-C5-C7-N8 -5°; hydrogen bond O3-H···O6 2.15 Å | 0.00 |
| 2 | H11-N1-C2-O3 58°; N1-C2-O3-H14 -61°; N1-C2-C4-C5 65°; C2-C4-C5-O6 6°; C4-C5-C7-N8 -13°; hydrogen bond O3-H···O6 2.22 Å | 0.34 |
| 3 | H11-N1-C2-O3 54°; N1-C2-O3-H14 67°; N1-C2-C4-C5 -56°; C2-C4-C5-O6 -81°; C4-C5-C7-N8 29° | 0.98 |
| 4 | H11-N1-C2-O3 60°; N1-C2-O3-H14 172°; N1-C2-C4-C5 -59°; C2-C4-C5-O6 -81°; C4-C5-C7-N8 32° | 1.05 |
| 5 | H11-N1-C2-O3 56°; N1-C2-O3-H14 173°; N1-C2-C4-C5 -178°; C2-C4-C5-O6 -1°; C4-C5-C7-N8 93°; hydrogen bond O3-H···O6 2.17 Å | 1.85 |

18
N[C@H](O)CC(=O)C[N+](=O)[O-] conformer 1, 0.00 kcal/mol
N 1.6896 -0.6409 2.0867
C 1.4948 -0.5797 0.6718
O 2.4463 0.2926 0.0758
C 0.0792 -0.1004 0.3906
C -0.2354 -0.0458 -1.0753
O 0.5573 -0.3210 -1.9470
C -1.6267 0.3936 -1.5298
N -2.5555 0.6115 -0.3920
O -3.1868 -0.3563 0.0035
O -2.5913 1.7320 0.0931
H 2.6145 -0.9961 2.2875
H 1.6397 0.2916 2.4781
H 1.6228 -1.5863 0.2667
H 2.3524 0.2006 -0.8783
H -0.6461 -0.7518 0.8837
H -0.0649 0.9012 0.8082
H -2.0524 -0.3797 -2.1603
H -1.5375 1.3349 -2.0631

18
N[C@H](O)CC(=O)C[N+](=O)[O-] conformer 2, 0.34 kcal/mol
N 1.4625 -0.6238 1.8902
C 0.8716 0.6225 1.4769
O -0.1776 1.1013 2.3032
C 0.4232 0.5337 0.0221
C -0.6804 -0.4568 -0.2073
O -1.2512 -1.0544 0.6780
C -1.1168 -0.7654 -1.6384
N -0.5728 0.2090 -2.6183
O -1.1668 1.2715 -2.7227
O 0.4442 -0.1009 -3.2189
H 0.7588 -1.3495 1.9356
H 1.8554 -0.5237 2.8157
H 1.6413 1.3888 1.5421
H -0.8741 0.4377 2.2821
H 0.0607 1.5090 -0.3126
H 1.2663 0.2690 -0.6194
H -2.1991 -0.7202 -1.6940
H -0.7452 -1.7479 -1.9144

18
N[C@H](O)CC(=O)C[N+](=O)[O-] conformer 3, 0.98 kcal/mol
N 0.2635 1.0207 1.3204
C 0.8695 1.2948 0.0448
O 0.5725 2.5694 -0.5067
C 0.3699 0.2916 -0.9876
C 0.6469 -1.1065 -0.4947
O 1.7328 -1.6207 -0.6031
C -0.4343 -1.8842 0.2557
N -1.7978 -1.4698 -0.1605
O -2.2142 -1.9304 -1.2114
O -2.3918 -0.6624 0.5410
H -0.7402 1.1542 1.2803
H 0.6389 1.6136 2.0468
H 1.9489 1.1796 0.1631
H 0.9806 3.2417 0.0430
H -0.6898 0.4770 -1.1619
H 0.9100 0.4391 -1.9188
H -0.3367 -1.6675 1.3148
H -0.3289 -2.9401 0.0348

18
N[C@H](O)CC(=O)C[N+](=O)[O-] conformer 4, 1.05 kcal/mol
N -0.5234 -1.4433 0.8488
C -0.9463 -1.1638 -0.4878
O -0.6992 -2.2869 -1.3247
C -0.1987 0.0657 -1.0110
C -0.4896 1.2357 -0.1045
O -1.5077 1.8767 -0.1975
C 0.4664 1.5666 1.0400
N 1.8667 1.2198 0.6871
O 2.3242 0.1694 1.1147
O 2.4500 1.9922 -0.0573
H 0.4694 -1.6463 0.8705
H -1.0127 -2.2516 1.2071
H -2.0165 -0.9457 -0.4665
H -1.1033 -2.1344 -2.1827
H 0.8622 -0.1757 -1.0706
H -0.5610 0.3193 -2.0054
H 0.4299 2.6319 1.2360
H 0.1898 0.9706 1.9039

O=Cc1ccc2cc(C3CC3)oc2c1

| conformer | shape | ΔE (kcal/mol) |
| --- | --- | --- |
| 1 | O1-C2-C3-C4 180°; C7-C8-C9-C10 -146° | 0.00 |
| 2 | O1-C2-C3-C4 -179°; C7-C8-C9-C10 83° | 1.05 |
| 3 | O1-C2-C3-C4 180°; C7-C8-C9-C10 35° | 1.53 |

O=C/C=C(/O)COC(F)(F)F

| conformer | shape | ΔE (kcal/mol) |
| --- | --- | --- |
| 1 | O1-C2-C3-C4 0°; C3-C4-O5-H14 180°; C3-C4-C6-O7 -180°; C4-C6-O7-C8 -180°; C6-O7-C8-F9 60°; hydrogen bond O5-H···O7 1.91 Å | 0.00 |
| 2 | O1-C2-C3-C4 -1°; C3-C4-O5-H14 180°; C3-C4-C6-O7 -177°; C4-C6-O7-C8 -162°; C6-O7-C8-F9 63°; hydrogen bond O5-H···O7 1.92 Å | 0.05 |
| 3 | O1-C2-C3-C4 -179°; C3-C4-O5-H14 167°; C3-C4-C6-O7 -144°; C4-C6-O7-C8 -172°; C6-O7-C8-F9 -59°; hydrogen bond O5-H···O7 2.08 Å | 3.09 |
| 4 | O1-C2-C3-C4 -178°; C3-C4-O5-H14 170°; C3-C4-C6-O7 -150°; C4-C6-O7-C8 92°; C6-O7-C8-F9 -57°; hydrogen bond O5-H···O7 2.11 Å | 3.38 |
| 5 | O1-C2-C3-C4 11°; C3-C4-O5-H14 -1°; C3-C4-C6-O7 151°; C4-C6-O7-C8 -86°; C6-O7-C8-F9 177° | 3.64 |

16
O=C/C=C(/O)COC(F)(F)F conformer 1, 0.00 kcal/mol
O 0.5355 -2.2600 1.2364
C 0.6223 -1.5112 2.1971
C 0.4218 -0.0762 2.1494
C 0.1156 0.5661 1.0042
O -0.0605 1.8923 1.0155
C -0.0445 -0.1365 -0.3197
O -0.3611 0.8860 -1.2818
C -0.5451 0.4539 -2.5416
F -1.5468 -0.4197 -2.6314
F -0.8283 1.5005 -3.2928
F 0.5410 -0.1421 -3.0317
H 0.8703 -1.9202 3.1892
H 0.5196 0.5003 3.0574
H -0.2688 2.1857 0.1203
H -0.8447 -0.8713 -0.2717
H 0.8737 -0.6479 -0.5988

16
O=C/C=C(/O)COC(F)(F)F conformer 2, 0.05 kcal/mol
O -2.4218 0.4740 -0.9391
C -2.7153 0.2844 0.2311
C -1.7715 -0.0572 1.2772
C -0.4556 -0.2169 1.0301
O 0.3761 -0.5210 2.0324
C 0.1528 -0.0635 -0.3411
O 1.5506 -0.3842 -0.2062
C 2.3368 0.0556 -1.2046
F 2.3489 1.3868 -1.2852
F 3.5658 -0.3609 -0.9692
F 1.9450 -0.4058 -2.3903
H -3.7646 0.3724 0.5534
H -2.1292 -0.1847 2.2883
H 1.2701 -0.5983 1.6775
H -0.3158 -0.7363 -1.0537
H 0.0276 0.9556 -0.7005

16
O=C/C=C(/O)COC(F)(F)F conformer 3, 3.09 kcal/mol
O 1.1716 3.7596 -0.5426
C 0.7269 2.6367 -0.4251
C 1.5707 1.4570 -0.2999
C 1.1069 0.2020 -0.1789
O 1.9799 -0.8205 -0.0877
C -0.3374 -0.2026 -0.2280
O -0.4775 -1.2855 0.7095
C -1.6728 -1.9046 0.6885
F -2.6750 -1.0639 0.9431
F -1.6606 -2.8461 1.6082
F -1.9270 -2.4676 -0.4951
H -0.3656 2.4839 -0.4051
H 2.6398 1.6161 -0.3083
H 1.5083 -1.6097 0.1999
H -0.5870 -0.5642 -1.2267
H -1.0011 0.6094 0.0481

16
O=C/C=C(/O)COC(F)(F)F conformer 4, 3.38 kcal/mol
O 2.6667 -1.3624 -2.2484
C 1.7742 -0.7815 -1.6666
C 0.6283 -1.4622 -1.0825
C -0.3888 -0.8333 -0.4707
O -1.4083 -1.5540 0.0349
C -0.5674 0.6580 -0.3730
O -1.2604 0.9981 0.8421
C -0.4653 1.2639 1.8996
F 0.3482 0.2473 2.1867
F -1.2384 1.4980 2.9392
F 0.3038 2.3313 1.6867
H 1.8207 0.3159 -1.5582
H 0.6080 -2.5405 -1.1559
H -1.9647 -0.9763 0.5689
H -1.2282 1.0011 -1.1658
H 0.3718 1.1967 -0.4370

O=C/C=C(\O)COC(F)(F)F

| conformer | shape | ΔE (kcal/mol) |
| --- | --- | --- |
| 1 | O1-C2-C3-C4 0°; C3-C4-O5-H14 0°; C3-C4-C6-O7 0°; C4-C6-O7-C8 179°; C6-O7-C8-F9 -180°; hydrogen bond O5-H···O1 1.66 Å | 0.00 |
| 2 | O1-C2-C3-C4 1°; C3-C4-O5-H14 0°; C3-C4-C6-O7 0°; C4-C6-O7-C8 -105°; C6-O7-C8-F9 -65°; hydrogen bond O5-H···O1 1.66 Å | 0.44 |
| 3 | O1-C2-C3-C4 0°; C3-C4-O5-H14 0°; C3-C4-C6-O7 1°; C4-C6-O7-C8 -110°; C6-O7-C8-F9 56°; hydrogen bond O5-H···O1 1.66 Å | 0.44 |
| 4 | O1-C2-C3-C4 1°; C3-C4-O5-H14 -1°; C3-C4-C6-O7 116°; C4-C6-O7-C8 169°; C6-O7-C8-F9 -62°; hydrogen bond O5-H···O1 1.69 Å | 1.98 |
| 5 | O1-C2-C3-C4 -1°; C3-C4-O5-H14 1°; C3-C4-C6-O7 -121°; C4-C6-O7-C8 96°; C6-O7-C8-F9 -178°; hydrogen bond O5-H···O1 1.69 Å | 2.32 |

16
O=C/C=C(\O)COC(F)(F)F conformer 1, 0.00 kcal/mol
O -2.0474 2.4537 -1.5321
C -2.0444 2.0377 -0.3703
C -1.1399 1.0273 0.1119
C -0.2354 0.4865 -0.7419
O -0.1276 0.8356 -2.0141
C 0.7613 -0.5673 -0.3869
O 0.6048 -0.9019 0.9895
C 1.4394 -1.8544 1.4314
F 1.1862 -2.0623 2.7078
F 2.7228 -1.5049 1.3034
F 1.2880 -3.0080 0.7742
H -2.7662 2.4515 0.3448
H -1.1799 0.7018 1.1369
H -0.8187 1.5328 -2.1648
H 1.7650 -0.1854 -0.5753
H 0.5922 -1.4427 -1.0144

16
O=C/C=C(\O)COC(F)(F)F conformer 2, 0.44 kcal/mol
O -2.4105 -0.3489 2.3082
C -1.7131 0.6172 1.9865
C -0.5998 0.5279 1.0792
C -0.2882 -0.6714 0.5279
O -0.9507 -1.7890 0.7818
C 0.8415 -0.9187 -0.4237
O 1.5770 0.2706 -0.7009
C 1.3539 0.8118 -1.9084
F 1.7601 0.0171 -2.9029
F 0.0593 1.0626 -2.1251
F 2.0216 1.9460 -1.9788
H -1.9439 1.6035 2.4076
H -0.0228 1.4035 0.8365
H -1.6695 -1.5410 1.4210
H 1.5348 -1.6251 0.0276
H 0.4501 -1.3662 -1.3366

16
O=C/C=C(\O)COC(F)(F)F conformer 3, 0.44 kcal/mol
O -1.5090 -0.9084 2.8783
C -1.4588 -1.4512 1.7710
C -0.8906 -0.8286 0.6046
C -0.3774 0.4227 0.7046
O -0.3662 1.1225 1.8282
C 0.2304 1.1989 -0.4223
O 0.1963 0.4646 -1.6442
C 1.3871 0.0309 -2.0836
F 2.0242 -0.7180 -1.1784
F 1.1854 -0.6946 -3.1652
F 2.2100 1.0369 -2.3938
H -1.8674 -2.4626 1.6554
H -0.8774 -1.3472 -0.3385
H -0.7914 0.5433 2.5144
H -0.3437 2.1102 -0.5751
H 1.2483 1.4805 -0.1555

16
O=C/C=C(\O)COC(F)(F)F conformer 4, 1.98 kcal/mol
O 2.5657 -1.8131 1.5226
C 2.7899 -1.1546 0.5064
C 1.8135 -0.2883 -0.1067
C 0.5806 -0.1578 0.4475
O 0.1997 -0.7939 1.5410
C -0.4646 0.7515 -0.1113
O -1.5541 -0.0736 -0.5427
C -2.6667 0.6000 -0.8655
F -3.1700 1.2823 0.1675
F -2.4552 1.4910 -1.8428
F -3.5703 -0.2655 -1.2765
H 3.7777 -1.2199 0.0327
H 2.0624 0.2512 -1.0060
H 0.9663 -1.3548 1.8179
H -0.8056 1.4311 0.6698
H -0.0694 1.3142 -0.9537